Bond dissociation enthalpies, calculated (gas phase, 298.15 K, ±2 kJ/mol):

CS(=O)(=O)c1nc(CN)c[nH]1

| bond | radicals formed | bond dissociation enthalpy (kJ/mol) |
| --- | --- | --- |
| C-S | methyl radical, [CH3] + NCc1c[nH]c([S](=O)=O)n1 | 309.2 |
| C-N | [CH2]c1c[nH]c(S(C)(=O)=O)n1 + amino radical, [NH2] | 316.1 |
| C-H | CS(=O)(=O)c1nc([CH]N)c[nH]1 + hydrogen atom, [H] | 350.1 |
| C-S | C[S](=O)=O + NCc1c[nH][c]n1 | 355.6 |
| N-H | CS(=O)(=O)C1=NC(CN)=C[N]1 + hydrogen atom, [H] | 413.0 |
| N-H | CS(=O)(=O)c1nc(C[NH])c[nH]1 + hydrogen atom, [H] | 417.4 |
| C-C | CS(=O)(=O)c1n[c]c[nH]1 + [CH2]N | 429.4 |
| C-H | [CH2]S(=O)(=O)c1nc(CN)c[nH]1 + hydrogen atom, [H] | 437.7 |
| C-H | CS(=O)(=O)c1nc(CN)[c][nH]1 + hydrogen atom, [H] | 506.3 |

CN(C)CNC(=O)OCCc1ccccc1

| bond | radicals formed | bond dissociation enthalpy (kJ/mol) |
| --- | --- | --- |
| C-N | C[N]C + [CH2]NC(=O)OCCc1ccccc1 | 320.3 |
| C-C | [CH2]OC(=O)NCN(C)C + benzyl radical, [CH2]c1ccccc1 | 326.3 |
| C-N | methyl radical, [CH3] + C[N]CNC(=O)OCCc1ccccc1 | 336.3 |
| C-H | CN(C)CNC(=O)OC[CH]c1ccccc1 + hydrogen atom, [H] | 375.7 |
| C-O | CN(C)CNC([O])=O + [CH2]Cc1ccccc1 | 378.7 |
| C-N | [CH2]N(C)C + [NH]C(=O)OCCc1ccccc1 | 381.0 |
| C-H | [CH2]N(C)CNC(=O)OCCc1ccccc1 + hydrogen atom, [H] | 390.9 |
| C-H | CN(C)[CH]NC(=O)OCCc1ccccc1 + hydrogen atom, [H] | 392.7 |
| C-H | CN(C)CNC(=O)O[CH]Cc1ccccc1 + hydrogen atom, [H] | 414.2 |
| C-O | CN(C)CN[C]=O + [O]CCc1ccccc1 | 416.6 |
| C-N | CN(C)C[NH] + O=[C]OCCc1ccccc1 | 429.8 |
| C-C | [CH2]COC(=O)NCN(C)C + phenyl radical, [c]1ccccc1 | 436.1 |
| N-H | CN(C)C[N]C(=O)OCCc1ccccc1 + hydrogen atom, [H] | 451.5 |
| C-H | CN(C)CNC(=O)OCCc1[c]cccc1 + hydrogen atom, [H] | 470.8 |
| C-H | CN(C)CNC(=O)OCCc1c[c]ccc1 + hydrogen atom, [H] | 470.8 |
| C-H | CN(C)CNC(=O)OCCc1cc[c]cc1 + hydrogen atom, [H] | 472.2 |

NC=CC=CC(N)=O

| bond | radicals formed | bond dissociation enthalpy (kJ/mol) |
| --- | --- | --- |
| N-H | [NH]C=CC=CC(N)=O + hydrogen atom, [H] | 344.0 |
| C-N | NC=CC=C[C]=O + amino radical, [NH2] | 403.8 |
| C-H | NC=C[C]=CC(N)=O + hydrogen atom, [H] | 416.5 |
| C-C | [CH]=CC=CN + N[C]=O | 427.8 |
| C-H | NC=[C]C=CC(N)=O + hydrogen atom, [H] | 438.1 |
| C-N | amino radical, [NH2] + [CH]=CC=CC(N)=O | 440.8 |
| C-H | N[C]=CC=CC(N)=O + hydrogen atom, [H] | 453.6 |
| N-H | [NH]C(=O)C=CC=CN + hydrogen atom, [H] | 461.2 |
| C-H | NC=CC=[C]C(N)=O + hydrogen atom, [H] | 465.3 |
| C-C | [CH]=CN + [CH]=CC(N)=O | 504.1 |

CC1CCC=C1CCO

| bond | radicals formed | bond dissociation enthalpy (kJ/mol) |
| --- | --- | --- |
| C-C | [CH2]C1=CCCC1C + [CH2]O | 306.3 |
| C-C | methyl radical, [CH3] + OCCC1=CCC[CH]1 | 312.2 |
| C-H | C[C]1CCC=C1CCO + hydrogen atom, [H] | 345.9 |
| C-H | CC1C[CH]C=C1CCO + hydrogen atom, [H] | 354.5 |
| C-H | CC1CCC=C1[CH]CO + hydrogen atom, [H] | 363.2 |
| C-H | CC1CCC=C1C[CH]O + hydrogen atom, [H] | 395.9 |
| C-O | [CH2]CC1=CCCC1C + hydroxyl radical, [OH] | 399.5 |
| C-H | CC1[CH]CC=C1CCO + hydrogen atom, [H] | 406.0 |
| C-H | [CH2]C1CCC=C1CCO + hydrogen atom, [H] | 425.2 |
| O-H | CC1CCC=C1CC[O] + hydrogen atom, [H] | 443.3 |
| C-C | CC1[C]=CCC1 + [CH2]CO | 444.5 |
| C-H | CC1CC[C]=C1CCO + hydrogen atom, [H] | 473.2 |

N#Cc1cncc(CCCC2CCCOC2)n1

| bond | radicals formed | bond dissociation enthalpy (kJ/mol) |
| --- | --- | --- |
| C-C | [CH2]c1cncc(C#N)n1 + [CH2]CC1CCCOC1 | 330.3 |
| C-H | N#Cc1cncc([CH]CCC2CCCOC2)n1 + hydrogen atom, [H] | 366.7 |
| C-C | [CH2]CCc1cncc(C#N)n1 + [CH]1CCCOC1 | 375.9 |
| C-C | [CH2]Cc1cncc(C#N)n1 + [CH2]C1CCCOC1 | 376.4 |
| C-H | N#Cc1cncc(CCCC2[CH]OCCC2)n1 + hydrogen atom, [H] | 403.5 |
| C-H | N#Cc1cncc(CCCC2CC[CH]OC2)n1 + hydrogen atom, [H] | 403.9 |
| C-H | N#Cc1cncc(CCC[C]2CCCOC2)n1 + hydrogen atom, [H] | 404.5 |
| C-H | N#Cc1cncc(CC[CH]C2CCCOC2)n1 + hydrogen atom, [H] | 412.7 |
| C-H | N#Cc1cncc(C[CH]CC2CCCOC2)n1 + hydrogen atom, [H] | 414.0 |
| C-H | N#Cc1cncc(CCCC2[CH]CCOC2)n1 + hydrogen atom, [H] | 415.0 |
| C-H | N#Cc1cncc(CCCC2C[CH]COC2)n1 + hydrogen atom, [H] | 419.7 |
| C-C | N#Cc1cnc[c]n1 + [CH2]CCC1CCCOC1 | 426.7 |
| C-H | N#Cc1cn[c]c(CCCC2CCCOC2)n1 + hydrogen atom, [H] | 451.5 |
| C-H | N#Cc1[c]ncc(CCCC2CCCOC2)n1 + hydrogen atom, [H] | 456.0 |
| C-C | [C]#N + [c]1cncc(CCCC2CCCOC2)n1 | 522.3 |

NC(=O)C1CCCCC1Br

| bond | radicals formed | bond dissociation enthalpy (kJ/mol) |
| --- | --- | --- |
| C-Br | NC(=O)C1[CH]CCCC1 + bromine atom, [Br] | 304.7 |
| C-C | N[C]=O + BrC1[CH]CCCC1 | 349.9 |
| C-H | NC(=O)[C]1CCCCC1Br + hydrogen atom, [H] | 379.9 |
| C-H | NC(=O)C1CCC[CH]C1Br + hydrogen atom, [H] | 408.1 |
| C-H | NC(=O)C1CCCC[C]1Br + hydrogen atom, [H] | 411.7 |
| C-H | NC(=O)C1C[CH]CCC1Br + hydrogen atom, [H] | 415.4 |
| C-H | NC(=O)C1CC[CH]CC1Br + hydrogen atom, [H] | 416.0 |
| C-N | amino radical, [NH2] + O=[C]C1CCCCC1Br | 417.5 |
| C-H | NC(=O)C1[CH]CCCC1Br + hydrogen atom, [H] | 417.9 |
| N-H | [NH]C(=O)C1CCCCC1Br + hydrogen atom, [H] | 470.0 |

NC(=O)CC(=O)C=CCCl

| bond | radicals formed | bond dissociation enthalpy (kJ/mol) |
| --- | --- | --- |
| C-Cl | [CH2]C=CC(=O)CC(N)=O + chlorine atom, [Cl] | 276.2 |
| C-H | NC(=O)CC(=O)C=C[CH]Cl + hydrogen atom, [H] | 336.4 |
| C-C | [CH2]C(N)=O + O=[C]C=CCCl | 339.9 |
| C-C | N[C]=O + [CH2]C(=O)C=CCCl | 341.1 |
| C-H | NC(=O)[CH]C(=O)C=CCCl + hydrogen atom, [H] | 378.0 |
| C-C | NC(=O)C[C]=O + [CH]=CCCl | 408.6 |
| C-C | [CH]=CC(=O)CC(N)=O + [CH2]Cl | 413.4 |
| C-N | amino radical, [NH2] + O=[C]CC(=O)C=CCCl | 423.5 |
| C-H | NC(=O)CC(=O)C=[C]CCl + hydrogen atom, [H] | 450.6 |
| C-H | NC(=O)CC(=O)[C]=CCCl + hydrogen atom, [H] | 460.0 |
| N-H | [NH]C(=O)CC(=O)C=CCCl + hydrogen atom, [H] | 477.5 |

CC(=O)c1nc2ccc(C(C)(C)C)cc2[nH]1

| bond | radicals formed | bond dissociation enthalpy (kJ/mol) |
| --- | --- | --- |
| C-C | C[C](C)c1ccc2nc(C(C)=O)[nH]c2c1 + methyl radical, [CH3] | 315.4 |
| C-C | methyl radical, [CH3] + CC(C)(C)c1ccc2nc([C]=O)[nH]c2c1 | 380.3 |
| C-H | [CH2]C(=O)c1nc2ccc(C(C)(C)C)cc2[nH]1 + hydrogen atom, [H] | 399.2 |
| C-C | CC(=O)c1nc2cc[c]cc2[nH]1 + tert-butyl radical, C[C](C)C | 413.6 |
| C-H | [CH2]C(C)(C)c1ccc2nc(C(C)=O)[nH]c2c1 + hydrogen atom, [H] | 426.9 |
| N-H | CC(=O)C1=Nc2ccc(C(C)(C)C)cc2[N]1 + hydrogen atom, [H] | 437.2 |
| C-C | acetyl radical, C[C]=O + CC(C)(C)c1ccc2n[c][nH]c2c1 | 440.6 |
| C-H | CC(=O)c1nc2c[c]c(C(C)(C)C)cc2[nH]1 + hydrogen atom, [H] | 467.5 |
| C-H | CC(=O)c1nc2ccc(C(C)(C)C)[c]c2[nH]1 + hydrogen atom, [H] | 471.0 |
| C-H | CC(=O)c1nc2[c]cc(C(C)(C)C)cc2[nH]1 + hydrogen atom, [H] | 478.4 |